Relaxed molecules: calculated positions (Å); atoms in the order of the SMILES, hydrogens last

20
C6H11ClO2
O -1.493 1.068 1.441
C -1.189 1.292 0.083
C 0.263 0.974 -0.287
C 0.548 1.624 -1.632
Cl 2.273 1.524 -2.090
C 0.562 -0.524 -0.342
C 0.476 -1.231 0.977
C 0.124 -2.646 1.057
O -0.836 -1.641 1.404
H -1.575 0.121 1.582
H -1.374 2.353 -0.090
H -1.865 0.729 -0.572
H 0.903 1.445 0.464
H -0.012 1.144 -2.432
H 0.303 2.682 -1.612
H -0.126 -1.008 -1.042
H 1.573 -0.666 -0.730
H 1.070 -0.814 1.783
H -0.097 -3.185 0.144
H 0.472 -3.241 1.890

Bonds of each atom but hydrogen, with their lengths:
O1: C2 1.410, H10 0.961
C2: O1 1.410, C3 1.532, H11 1.091, H12 1.097
C3: C2 1.532, C4 1.521, C6 1.529, H13 1.093
C4: C3 1.521, Cl5 1.788, H14 1.088, H15 1.086
Cl5: C4 1.788
C6: C3 1.529, C7 1.499, H16 1.094, H17 1.092
C7: C6 1.499, C8 1.460, O9 1.439, H18 1.085
C8: C7 1.460, O9 1.432, H19 1.083, H20 1.081
O9: C7 1.439, C8 1.432

SMILES: OC[C@H](CCl)C[C@@H]1CO1

27
C11H14OS
C 1.582 -1.174 2.233
C 1.387 -1.768 1.056
C 0.046 -1.895 0.402
O -0.279 -3.270 0.196
C 0.012 -1.255 -0.975
C 0.260 0.259 -0.952
C 0.257 0.806 -2.352
C 1.306 1.382 -2.934
C -0.736 0.980 -0.086
C -0.481 1.774 0.998
C -1.660 2.304 1.594
C -2.793 1.900 0.951
S -2.432 0.876 -0.376
H 2.563 -1.109 2.680
H 0.754 -0.731 2.774
H 2.218 -2.213 0.517
H -0.708 -1.422 1.040
H -0.206 -3.716 1.043
H -0.963 -1.465 -1.422
H 0.765 -1.734 -1.605
H 1.244 0.447 -0.514
H -0.675 0.705 -2.901
H 1.253 1.753 -3.948
H 2.245 1.498 -2.408
H 0.520 1.967 1.354
H -1.665 2.953 2.456
H -3.816 2.147 1.180

Bonds of each atom but hydrogen, with their lengths:
C1: C2 1.333, H14 1.080, H15 1.084
C2: C1 1.333, C3 1.497, H16 1.086
C3: C2 1.497, O4 1.428, C5 1.519, H17 1.095
O4: C3 1.428, H18 0.960
C5: C3 1.519, C6 1.534, H19 1.093, H20 1.092
C6: C5 1.534, C7 1.503, C9 1.504, H21 1.093
C7: C6 1.503, C8 1.331, H22 1.086
C8: C7 1.331, H23 1.081, H24 1.083
C9: C6 1.504, C10 1.368, S13 1.724
C10: C9 1.368, C11 1.423, H25 1.080
C11: C10 1.423, C12 1.364, H26 1.079
C12: C11 1.364, S13 1.715, H27 1.077
S13: C9 1.724, C12 1.715

Double bonds: C1=C2, C7=C8
Aromatic bonds: C9:C10, C9:S13, C10:C11, C11:C12, C12:S13

SMILES: C=C[C@H](O)C[C@@H](C=C)c1cccs1